Calculated isomers (gas phase, 298.15 K)

C7H8F2O2 (±0.02 eV)

isomer	relative enthalpy (eV)
O=C[C@@H](/C=C/[C@H]1CO1)C(F)F	1.487
C=CO[C@@H](C=O)/C=C/C(F)F	1.296
C=CO[C@@H](/C=C/C=O)C(F)F	1.137
O=C(/C=C/[C@@H]1CO1)CC(F)F	1.131
CC(=O)[C@@H](C=O)/C=C/C(F)F	0.301
COC(=O)/C=C/C=C/C(F)F	0.074
C=C/C=C/C(=O)OCC(F)F	0.071
CC(=O)CC(=O)/C=C/C(F)F	0.000

C12H16F2N6O3 (±0.014 eV)

isomer	relative enthalpy (eV)
CC(=O)N[C@@]1(C(N)=O)CC[C@@H](C(=O)Nc2nc(C(F)F)n[nH]2)C1	0.135
CC(=O)N[C@@]1(C(N)=O)CC[C@H](C(=O)Nc2nc(C(F)F)n[nH]2)C1	0.000

C6H11BO2S (±0.009 eV)

isomer	relative enthalpy (eV)
CS/C=C(\B(O)O)C1CC1	0.073
CS/C=C(/B(O)O)C1CC1	0.000